Computed bonds broken and formed (gas phase, 298.15 K, bond dissociation enthalpies in kJ/mol, from a machine-learned potential, ±2 kJ/mol)

NCC1CNC(=O)C1 + OO → O + NCC1CC(=O)N(O)C1: ΔH -125.9 kJ/mol
  broken: H-N in NCC1CNC(=O)C1 452.4, O-O in OO 209.5
  formed: H-O in O 496.4, N-O in NCC1CC(=O)N(O)C1 291.4

NCN1CCCC1=O + O → NO + CN1CCCC1=O: ΔH 181.1 kJ/mol
  broken: N-C in NCN1CCCC1=O 340.0, O-H in O 496.4
  formed: N-O in NO 265.9, C-H in CN1CCCC1=O 389.4

NN1CC(O)CC1=O + BrBr → NBr + O=C1CC(O)CN1Br: ΔH 64.8 kJ/mol
  broken: N-N in NN1CC(O)CC1=O 318.3, Br-Br in BrBr 192.5
  formed: N-Br in NBr 217.8, N-Br in O=C1CC(O)CN1Br 228.2